Bond dissociation enthalpies, computed (isolated molecules, 298.15 K, some bonds left out, machine-learned potential, ±2 kJ/mol)

C1=NC1C1CCC1

bond: radicals formed, bond dissociation enthalpy (kJ/mol)
C-C: [CH]1C=N1 + [CH]1CCC1, 398
C-H: [C]1=NC1C1CCC1 + hydrogen atom ([H]), 408
C-H: C1=N[C]1C1CCC1 + hydrogen atom ([H]), 422
C-H: [CH]1CCC1C1C=N1 + hydrogen atom ([H]), 421
C-H: [CH]1CC(C2C=N2)C1 + hydrogen atom ([H]), 420

O=C(CBr)Nc1cccc(-c2ccccc2)c1

C-C: O=[C]Nc1cccc(-c2ccccc2)c1 + [CH2]Br, 361
C-Br: [CH2]C(=O)Nc1cccc(-c2ccccc2)c1 + bromine atom ([Br]), 276
C-N: O=[C]CBr + [NH]c1cccc(-c2ccccc2)c1, 355
C-N: [NH]C(=O)CBr + [c]1cccc(-c2ccccc2)c1, 471
C-C: O=C(CBr)Nc1c[c]ccc1 + phenyl radical ([c]1ccccc1), 495
C-H: O=C([CH]Br)Nc1cccc(-c2ccccc2)c1 + hydrogen atom ([H]), 393
N-H: O=C(CBr)[N]c1cccc(-c2ccccc2)c1 + hydrogen atom ([H]), 408
C-H: O=C(CBr)Nc1[c]ccc(-c2ccccc2)c1 + hydrogen atom ([H]), 476
C-H: O=C(CBr)Nc1c[c]cc(-c2ccccc2)c1 + hydrogen atom ([H]), 472
C-H: O=C(CBr)Nc1cc[c]c(-c2ccccc2)c1 + hydrogen atom ([H]), 474
C-H: O=C(CBr)Nc1cccc(-c2[c]cccc2)c1 + hydrogen atom ([H]), 472
C-H: O=C(CBr)Nc1cccc(-c2c[c]ccc2)c1 + hydrogen atom ([H]), 471
C-H: O=C(CBr)Nc1cccc(-c2cc[c]cc2)c1 + hydrogen atom ([H]), 473
C-H: O=C(CBr)Nc1[c]c(-c2ccccc2)ccc1 + hydrogen atom ([H]), 472

OCCOC(=S)Cc1ccc(F)cc1

C-O: hydroxyl radical ([OH]) + [CH2]COC(=S)Cc1ccc(F)cc1, 401
C-C: [CH2]O + [CH2]OC(=S)Cc1ccc(F)cc1, 367
C-O: [CH2]CO + [O]C(=S)Cc1ccc(F)cc1, 279
C-O: [O]CCO + Fc1ccc(C[C]=S)cc1, 405
C-C: OCCO[C]=S + [CH2]c1ccc(F)cc1, 327
C-C: [CH2]C(=S)OCCO + Fc1cc[c]cc1, 390
C-F: OCCOC(=S)Cc1cc[c]cc1 + fluorine atom ([F]), 529
O-H: [O]CCOC(=S)Cc1ccc(F)cc1 + hydrogen atom ([H]), 447
C-H: O[CH]COC(=S)Cc1ccc(F)cc1 + hydrogen atom ([H]), 400
C-H: OC[CH]OC(=S)Cc1ccc(F)cc1 + hydrogen atom ([H]), 416
C-H: OCCOC(=S)[CH]c1ccc(F)cc1 + hydrogen atom ([H]), 343
C-H: OCCOC(=S)Cc1[c]cc(F)cc1 + hydrogen atom ([H]), 474
C-H: OCCOC(=S)Cc1c[c]c(F)cc1 + hydrogen atom ([H]), 482